Isomers, calculated (gas phase, 298.15 K):

C13H25ClF2N2O2SSi (±1.3 kJ/mol)

isomer,enthalpy above the lowest of these (kJ/mol)
C[Si](C)(C)[C@@]1(Cl)C[C@@H]1NS(=O)(=O)[C@H]1CC[C@@H](N)C[C@H]1C(F)F,0.0
C[Si](C)(C)[C@@]1(Cl)C[C@@H]1NS(=O)(=O)[C@H]1CC[C@H](N)C[C@@H]1C(F)F,2.8
C[Si](C)(C)[C@@]1(Cl)C[C@@H]1NS(=O)(=O)[C@@H]1CC[C@H](N)C[C@H]1C(F)F,2.0
C[Si](C)(C)[C@@]1(Cl)C[C@@H]1NS(=O)(=O)[C@@H]1CC[C@H](N)C[C@@H]1C(F)F,6.9

C8H11N (±0.8 kJ/mol)

isomer,enthalpy above the lowest of these (kJ/mol)
C#C[C@@H](C=C)N/C=C\C,3.3
C#C[C@@H](C=C)N/C=C/C,0.0

C19H31N3O (±1.4 kJ/mol)

isomer,enthalpy above the lowest of these (kJ/mol)
C[C@@H]1CCNC[C@@H]1C[C@H](/C=C/N1CCCCCC1)c1cocn1,10.5
C[C@@H]1CCNC[C@H]1C[C@@H](/C=C/N1CCCCCC1)c1cocn1,2.5
C[C@@H]1CCNC[C@H]1C[C@@H](/C=C\N1CCCCCC1)c1cocn1,8.5
C[C@@H]1CCNC[C@@H]1C[C@@H](/C=C/N1CCCCCC1)c1cocn1,0.0

C15H22F3NO2 (±4 kJ/mol)

isomer,enthalpy above the lowest of these (kJ/mol)
C=C[C@@H]1[C@@H](C(F)(F)F)C[C@@H]2C[C@H](C)C[C@@]21NC(=O)CCO,0.0
CNCCOc1c(C(C)(C)C)cc(OC)cc1C(F)(F)F,159.5

C9H16O3S (±1 kJ/mol)

isomer,enthalpy above the lowest of these (kJ/mol)
CC(=O)[C@@H]1CCCC[C@@H]1S(C)(=O)=O,8.1
CC(=O)[C@@H]1CCCC[C@H]1S(C)(=O)=O,0.0

C13H18N2OS2 (±3 kJ/mol)

isomer,enthalpy above the lowest of these (kJ/mol)
C[C@@]1(S)CC[C@@H](N)C[C@]1(C=O)/N=C/c1cccs1,0.0
c1cc(OC[C@@]23CCCC[C@H]2SCSC3)cnn1,58.0

C5H10OS (±0.7 kJ/mol)

isomer,enthalpy above the lowest of these (kJ/mol)
CC/C=C\OCS,0.9
CC/C=C/OCS,0.0

C4H6ClNO2 (±1.5 kJ/mol)

isomer,enthalpy above the lowest of these (kJ/mol)
C=NOC(=O)CCCl,0.0
O=[N+]([O-])/C=C/CCCl,158.0